**Conformers of COC(=O)c1[nH]cnc1[C@H](CN)[C@]1(P(C)C)NCC[C@H]1N (computed, isolated molecules, atoms numbered as in the SMILES, hydrogens last, ±0.004 eV)**

conformer,shape,ΔE (eV)
1,C1-O2-C3-O4 -1°; O2-C3-C5-N6 3°; N8-C9-C10-C11 72°; C9-C10-C11-N12 65°; C10-C11-N12-H30 -64°; hydrogen bond N21-H···N8 2.28 Å,0.000
2,C1-O2-C3-O4 1°; O2-C3-C5-N6 -1°; N8-C9-C10-C11 79°; C9-C10-C11-N12 63°; C10-C11-N12-H30 177°,0.055
3,C1-O2-C3-O4 -1°; O2-C3-C5-N6 3°; N8-C9-C10-C11 68°; C9-C10-C11-N12 -64°; C10-C11-N12-H30 174°,0.108
4,C1-O2-C3-O4 0°; O2-C3-C5-N6 -5°; N8-C9-C10-C11 49°; C9-C10-C11-N12 -69°; C10-C11-N12-H30 71°; hydrogen bond N12-H···N8 2.26 Å; hydrogen bond N17-H···N12 2.15 Å,0.195
5,C1-O2-C3-O4 -5°; O2-C3-C5-N6 178°; N8-C9-C10-C11 -123°; C9-C10-C11-N12 69°; C10-C11-N12-H30 -174°,0.211